Electron affinities of radicals, computed (gas phase, 298.15 K, ±0.5 kcal/mol):

| radical | anion | electron affinity (kcal/mol) |
| --- | --- | --- |
| [CH2]C(=O)Oc1coc(C=C)n1 | C=Cc1nc(OC([CH2-])=O)co1 | 52.4 |